Computed enthalpies of isomers (isolated molecules, 298.15 K, ±1.2 kJ/mol):

**C19H30N4O**

isomer: relative enthalpy (kJ/mol)
- O[C@@H]([C@H]1CCC[C@@H](CNc2ccccn2)C1)N1CN[C@@H]2CC[C@H]2C1: 56.2
- O[C@@H]([C@@H]1CCC[C@H](CNc2ccccn2)C1)N1CN[C@@H]2CC[C@H]2C1: 43.7
- O[C@@H]([C@@H]1CCC[C@H](CNc2ccccn2)C1)N1CN[C@@H]2CC[C@@H]2C1: 0.0

**C9H14O4**

- CC(=O)O[C@@H]1CCC(=O)[C@H](CO)C1: 2.2
- CC(=O)O[C@@H]1CCC(=O)[C@@H](CO)C1: 0.0